Calculated geometry and vibrations (gas phase, Å, at the energy minimum)

c1cc(Cc2nnc3c(n2)CCCCC3)c2c(c1)OCC2, C17H19N3O

40
c1cc(Cc2nnc3c(n2)CCCCC3)c2c(c1)OCC2 C17H19N3O
C -3.2930 -0.8421 2.7460
C -2.9784 -0.9504 1.3945
C -2.6787 0.1850 0.6352
C -2.3010 0.0754 -0.8219
C -0.8060 0.0867 -0.9659
N -0.2423 1.2223 -1.3544
N 1.0930 1.2754 -1.4251
C 1.8038 0.2024 -1.1129
C 1.1655 -0.9956 -0.7213
N -0.1515 -1.0456 -0.6485
C 1.9344 -2.2379 -0.3958
C 2.7430 -2.7861 -1.5775
C 4.0515 -2.0504 -1.8450
C 3.9130 -0.5946 -2.2768
C 3.2926 0.3276 -1.2221
C -2.6887 1.4169 1.2738
C -2.9971 1.5039 2.6263
C -3.3082 0.3940 3.3913
O -2.9755 2.7824 3.0967
C -2.3250 3.5795 2.0808
C -2.4747 2.8167 0.7601
H -3.5249 -1.7350 3.3096
H -2.9584 -1.9227 0.9218
H -2.6852 -0.8567 -1.2329
H -2.7071 0.9115 -1.3883
H 2.6132 -2.0332 0.4376
H 1.2091 -2.9753 -0.0580
H 2.9730 -3.8313 -1.3668
H 2.1189 -2.7801 -2.4750
H 4.6028 -2.5910 -2.6164
H 4.6660 -2.0915 -0.9400
H 3.3249 -0.5323 -3.1962
H 4.9060 -0.2121 -2.5169
H 3.7502 0.1206 -0.2501
H 3.4985 1.3679 -1.4668
H -3.5488 0.4879 4.4396
H -2.7917 4.5595 2.0863
H -1.2731 3.6741 2.3558
H -1.6009 2.9191 0.1199
H -3.3492 3.1551 0.1992

Vibrational wavenumbers, cm⁻¹: 16, 29, 36, 71, 104, 138, 147, 157, 200, 222, 243, 267, 285, 305, 335, 352, 396, 438, 454, 464, 489, 512, 526, 546, 564, 581, 620, 647, 681, 720, 725, 737, 769, 798, 817, 827, 847, 857, 878, 883, 896, 901, 935, 970, 972, 977, 979, 998, 1021, 1025, 1056, 1074, 1083, 1088, 1106, 1124, 1142, 1169, 1173, 1184, 1201, 1219, 1228, 1246, 1249, 1272, 1276, 1286, 1301, 1310, 1319, 1332, 1355, 1357, 1370, 1381, 1390, 1394, 1402, 1422, 1433, 1479, 1480, 1486, 1490, 1490, 1496, 1502, 1502, 1519, 1527, 1576, 1589, 1646, 1658, 3016, 3025, 3026, 3032, 3033, 3035, 3047, 3070, 3072, 3080, 3083, 3110, 3113, 3116, 3129, 3140, 3182, 3197, 3214
Zero-point energy: 882.0 kJ/mol
Entropy at 298.15 K (vibrations below 60 cm^-1 counted as 60): 549.7 J/(mol K)
Rotational constants (GHz): 0.689, 0.165, 0.149

CO/C=C\c1nn(C(F)(F)F)cc1C#CN(C)[C@@H](O)N1CCC1, C14H17F3N4O2

40
CO/C=C\c1nn(C(F)(F)F)cc1C#CN(C)[C@@H](O)N1CCC1 C14H17F3N4O2
C -1.3330 0.7903 2.8105
O -0.7639 1.8276 2.0280
C 0.5723 1.9568 2.1655
C 1.3559 2.4393 1.1960
C 0.9082 2.7502 -0.1573
N 1.3708 3.8256 -0.7788
N 0.8031 3.7842 -2.0057
C 1.0562 4.8478 -2.9087
F 0.5705 5.9970 -2.4607
F 2.3539 5.0086 -3.1090
F 0.4740 4.5704 -4.0703
C -0.0060 2.7076 -2.1841
C 0.0360 1.9957 -1.0090
C -0.5751 0.7440 -0.7464
C -1.0184 -0.3347 -0.4248
N -1.5441 -1.5140 -0.0159
C -3.0021 -1.5925 -0.0959
C -0.8589 -2.7009 -0.5024
O -1.0038 -2.9264 -1.8776
N 0.5257 -2.5831 -0.1833
C 0.9022 -2.4350 1.2373
C 2.1120 -3.3482 0.9678
C 1.3496 -3.8065 -0.2882
H -2.4087 0.9311 2.7818
H -1.0813 -0.1857 2.3930
H -0.9868 0.8525 3.8448
H 0.9743 1.7055 3.1428
H 2.3875 2.6459 1.4380
H -0.5229 2.5245 -3.1077
H -3.4230 -0.7183 0.3928
H -3.3336 -2.4874 0.4273
H -3.3514 -1.6318 -1.1293
H -1.3479 -3.5578 -0.0192
H -0.4542 -2.2644 -2.3136
H 0.1740 -2.9033 1.9092
H 1.0813 -1.4077 1.5485
H 2.3441 -4.1021 1.7127
H 3.0039 -2.7804 0.7195
H 1.8977 -3.9108 -1.2209
H 0.7620 -4.7139 -0.1068

Vibrational wavenumbers, cm⁻¹: 13, 15, 21, 35, 44, 52, 81, 94, 95, 117, 129, 139, 144, 158, 174, 191, 199, 220, 233, 266, 300, 326, 346, 368, 387, 400, 412, 436, 444, 478, 500, 511, 560, 565, 579, 623, 648, 655, 675, 710, 719, 763, 783, 814, 828, 838, 842, 900, 939, 942, 948, 968, 1004, 1010, 1050, 1071, 1111, 1115, 1140, 1145, 1150, 1153, 1173, 1185, 1209, 1225, 1228, 1229, 1240, 1242, 1254, 1264, 1275, 1290, 1299, 1300, 1321, 1343, 1351, 1389, 1399, 1416, 1432, 1460, 1464, 1480, 1494, 1494, 1499, 1507, 1515, 1520, 1530, 1534, 1605, 1717, 2310, 2985, 2996, 3002, 3018, 3030, 3092, 3095, 3103, 3109, 3115, 3136, 3146, 3152, 3160, 3212, 3289, 3773
Zero-point energy: 814.5 kJ/mol
Entropy at 298.15 K (vibrations below 60 cm^-1 counted as 60): 674.0 J/(mol K)
Rotational constants (GHz): 0.402, 0.124, 0.116